## Bond lengths and angles, computed (isolated molecules, atoms numbered as in the SMILES, hydrogens last)

### NC(=O)O/N=C/n1ncnn1

bond	length (Å)
N1-C2	1.345
C2=O3	1.197
C2-O4	1.391
O4-N5	1.394
N5=C6	1.268
C6-N7	1.397
N7:N8	1.329
N8:C9	1.320
C9:N10	1.357
N10:N11	1.299
N11:N7	1.334
N1-H12	1.001
N1-H13	1.001
C6-H14	1.081
C9-H15	1.074

angle	value (degrees)
N1-C2-O3	127.4
N1-C2-O4	115.4
O3-C2-O4	117.1
C2-O4-N5	113.5
O4-N5-C6	109.0
N5-C6-N7	119.0
C6-N7-N8	125.9
C6-N7-N11	120.1
N8-N7-N11	114.1
N7-N8-C9	100.8
N8-C9-N10	113.1
C9-N10-N11	106.1
N10-N11-N7	105.9

### NC(=O)O/N=C\n1ncnn1

bond	length (Å)
N1-C2	1.345
C2=O3	1.196
C2-O4	1.393
O4-N5	1.385
N5=C6	1.271
C6-N7	1.399
N7:N8	1.332
N8:C9	1.317
C9:N10	1.360
N10:N11	1.293
N11:N7	1.345
N1-H12	1.001
N1-H13	1.000
C6-H14	1.078
C9-H15	1.074

angle	value (degrees)
N1-C2-O3	127.2
N1-C2-O4	115.6
O3-C2-O4	117.2
C2-O4-N5	113.2
O4-N5-C6	113.9
N5-C6-N7	130.2
C6-N7-N8	128.9
C6-N7-N11	117.6
N8-N7-N11	113.5
N7-N8-C9	101.0
N8-C9-N10	113.2
C9-N10-N11	106.2
N10-N11-N7	106.1

### NC(=O)ONc1sc(F)nc1C#Cc1nnsn1

bond	length (Å)
N1-C2	1.339
C2=O3	1.208
C2-O4	1.382
O4-N5	1.412
N5-C6	1.402
C6:S7	1.732
S7:C8	1.734
C8-F9	1.316
C8:N10	1.270
N10:C11	1.396
C11-C12	1.415
C12#C13	1.209
C13-C14	1.414
C14:N15	1.381
N15:N16	1.292
N16:S17	1.652
S17:N18	1.613
C11:C6	1.372
N18:C14	1.323
N1-H19	1.011
N1-H20	1.002
N5-H21	1.021

angle	value (degrees)
N1-C2-O3	128.1
N1-C2-O4	109.6
O3-C2-O4	122.3
C2-O4-N5	111.5
O4-N5-C6	110.4
N5-C6-S7	117.8
N5-C6-C11	131.6
S7-C6-C11	110.4
C6-S7-C8	87.4
S7-C8-F9	118.2
S7-C8-N10	118.1
F9-C8-N10	123.7
C8-N10-C11	109.3
N10-C11-C12	119.1